Calculated bond lengths and angles (isolated molecules, atoms numbered as in the SMILES, hydrogens last)

COC(=O)N[C@H]1CC[C@@H]2[C@](N)(OC[C@]2(Cl)OC(F)(F)F)O1:

bond	length (Å)
C1-O2	1.429
O2-C3	1.348
C3=O4	1.208
C3-N5	1.365
N5-C6	1.435
C6-C7	1.534
C7-C8	1.535
C8-C9	1.508
C9-C10	1.520
C10-N11	1.445
C10-O12	1.416
O12-C13	1.425
C13-C14	1.561
C14-Cl15	1.780
C14-O16	1.425
O16-C17	1.355
C17-F18	1.324
C17-F19	1.324
C17-F20	1.331
C10-O21	1.387
O21-C6	1.446
C14-C9	1.514
C1-H22	1.087
C1-H23	1.086
C1-H24	1.084
N5-H25	1.008
C6-H26	1.085
C7-H27	1.088
C7-H28	1.092
C8-H29	1.089
C8-H30	1.089
C9-H31	1.091
N11-H32	1.011
N11-H33	1.013
C13-H34	1.089
C13-H35	1.085

angle	value (degrees)
C1-O2-C3	113.9
O2-C3-O4	124.2
O2-C3-N5	109.8
O4-C3-N5	126.0
C3-N5-C6	119.4
N5-C6-C7	112.0
N5-C6-O21	112.2
C7-C6-O21	112.8
C6-C7-C8	115.0
C7-C8-C9	104.0
C8-C9-C10	111.0
C8-C9-C14	124.9
C10-C9-C14	102.1
C9-C10-N11	113.1

COC(=O)N[C@H]1CC[C@@H]2[C@](N)(OC[C@@]2(Cl)OC(F)(F)F)O1:

bond	length (Å)
C1-O2	1.430
O2-C3	1.348
C3=O4	1.207
C3-N5	1.366
N5-C6	1.434
C6-C7	1.533
C7-C8	1.534
C8-C9	1.512
C9-C10	1.525
C10-N11	1.444
C10-O12	1.416
O12-C13	1.421
C13-C14	1.557
C14-Cl15	1.797
C14-O16	1.417
O16-C17	1.353
C17-F18	1.318
C17-F19	1.336
C17-F20	1.328
C10-O21	1.387
O21-C6	1.446
C14-C9	1.520
C1-H22	1.087
C1-H23	1.087
C1-H24	1.084
N5-H25	1.008
C6-H26	1.085
C7-H27	1.088
C7-H28	1.091
C8-H29	1.089
C8-H30	1.088
C9-H31	1.092
N11-H32	1.012
N11-H33	1.013
C13-H34	1.086
C13-H35	1.090

angle	value (degrees)
C1-O2-C3	113.9
O2-C3-O4	124.2
O2-C3-N5	109.8
O4-C3-N5	126.0
C3-N5-C6	119.4
N5-C6-C7	112.0
N5-C6-O21	112.3
C7-C6-O21	112.6
C6-C7-C8	114.9
C7-C8-C9	104.2
C8-C9-C10	110.3
C8-C9-C14	126.5
C10-C9-C14	102.1
C9-C10-N11	113.4

COC(=O)N[C@H]1CCS1:

bond	length (Å)
C1-O2	1.430
O2-C3	1.346
C3=O4	1.207
C3-N5	1.365
N5-C6	1.420
C6-C7	1.532
C7-C8	1.535
C8-S9	1.833
S9-C6	1.858
C1-H10	1.087
C1-H11	1.084
C1-H12	1.087
N5-H13	1.006
C6-H14	1.086
C7-H15	1.089
C7-H16	1.089
C8-H17	1.087
C8-H18	1.085

angle	value (degrees)
C1-O2-C3	113.9
O2-C3-O4	124.6
O2-C3-N5	109.7
O4-C3-N5	125.6
C3-N5-C6	121.5
N5-C6-C7	116.6
N5-C6-S9	117.7
C7-C6-S9	90.5
C6-C7-C8	96.0
C7-C8-S9	91.4
C8-S9-C6	76.2